**Isomers of C15H25ClF4N2O, computed (gas phase, 298.15 K, from a machine-learned potential, ±1.4 kJ/mol)**

{"isomer": "N[C@@H]1CC[C@@H]2C[C@@](F)(Cl)CC[C@@H](C(F)(F)F)[C@@]2(CNCCO)C1", "delta_h_relative_to_the_lowest_isomer_listed_kj_per_mol": 20}
{"isomer": "N[C@@H]1CC[C@@H]2C[C@@](F)(Cl)CC[C@H](C(F)(F)F)[C@@]2(CNCCO)C1", "delta_h_relative_to_the_lowest_isomer_listed_kj_per_mol": 17}
{"isomer": "N[C@@H]1CC[C@@H]2C[C@@](F)(Cl)CC[C@H](C(F)(F)F)[C@]2(CNCCO)C1", "delta_h_relative_to_the_lowest_isomer_listed_kj_per_mol": 14}
{"isomer": "N[C@@H]1CC[C@@H]2C[C@@](F)(Cl)CC[C@@H](C(F)(F)F)[C@]2(CNCCO)C1", "delta_h_relative_to_the_lowest_isomer_listed_kj_per_mol": 0}